Heats of reaction (calculated, isolated molecules, 298.15 K, ±2 to 5 kJ/mol):

| reaction | type | heat of reaction (kJ/mol) | ΔG (kJ/mol) |
| --- | --- | --- | --- |
| CCOC1OC1OC + ClCl (chlorine) = CCOC1OC1(Cl)OC + Cl (hydrogen chloride) | chlorination of a saturated carbon | -125.0 | -122.0 |
| CCOC1OC1OC + ClCl (chlorine) = COC1OC1OC(C)Cl + Cl (hydrogen chloride) | chlorination of a saturated carbon | -139.7 | -135.8 |
| CCOC1OC1OC + O (water) = CCOC(O)C(O)OC | opening of the epoxide with water | -103.4 | -56.5 |
| CCOC1OC1OC + C (methane) = CC (ethane) + COC1OC1OC | exchange of groups with methane | 24.6 | 23.4 |
| CCOC=CC1CCCC(O)(Cl)C1 + Cl (hydrogen chloride) = CCOC(Cl)CC1CCCC(O)(Cl)C1 | addition of hydrogen chloride to the C=C bond | -61.3 | -14.8 |
| CCOC=CC1CCCC(O)(Cl)C1 + Cl (hydrogen chloride) = CCOCC(Cl)C1CCCC(O)(Cl)C1 | addition of hydrogen chloride to the C=C bond | -46.7 | -0.4 |
| CCOC=CC1CCCC(O)(Cl)C1 + BrBr (bromine) = CCOC(Br)C(Br)C1CCCC(O)(Cl)C1 | addition of bromine to the C=C bond | -113.1 | -62.8 |
| CCOC=CC1CCCC(O)(Cl)C1 = CCOC=CC1C=C(O)CCC1 + Cl (hydrogen chloride) | loss of hydrogen chloride | 70.6 | 22.8 |
| CCOC=CC1CCCC(O)(Cl)C1 + ClCl (chlorine) = CCOC=CC1(Cl)CCCC(O)(Cl)C1 + Cl (hydrogen chloride) | chlorination of a saturated carbon | -117.1 | -114.1 |
| CCOC=CC1CCCC(O)(Cl)C1 + ClCl (chlorine) = CCOC=CC1CCCC(O)(Cl)C1Cl + Cl (hydrogen chloride) | chlorination of a saturated carbon | -126.2 | -121.6 |
| CCOC=CC1CCCC(O)(Cl)C1 + C=CC=C (1,3-butadiene) = CCOC1CC=CCC1C1CCCC(O)(Cl)C1 | Diels-Alder reaction with 1,3-butadiene | -148.4 | -84.3 |
| CCOC=CC1CCCC(O)(Cl)C1 + O (water) = CCOC=CC1CCCC(O)(O)C1 + Cl (hydrogen chloride) | exchange of chlorine for hydroxyl | 0.2 | 2.3 |
| CCOC=CNCn1nnc(CC=O)n1 + ClCl (chlorine) = CC(Cl)OC=CNCn1nnc(CC=O)n1 + Cl (hydrogen chloride) | chlorination of a saturated carbon | -136.0 | -128.9 |
| CCOC=CNCn1nnc(CC=O)n1 + [H][H] (hydrogen) = CCOC=CNCn1nnc(CCO)n1 | hydrogenation of the C=O bond | -73.8 | -37.1 |
| CCOC=CNCn1nnc(CC=O)n1 + Cl (hydrogen chloride) = CCOC(Cl)CNCn1nnc(CC=O)n1 | addition of hydrogen chloride to the C=C bond | -49.1 | -2.9 |
| CCOC=CNCn1nnc(CC=O)n1 + O (water) = CCOCC(O)NCn1nnc(CC=O)n1 | addition of water to the C=C bond | -31.4 | 19.3 |
| CCOC=CNCn1nnc(CC=O)n1 + O (water) = CCOC=CNCn1nnc(CC(O)O)n1 | hydration of the carbonyl group | -23.0 | 27.0 |
| CCOC=CNCn1nnc(CC=O)n1 + C (methane) = CC (ethane) + COC=CNCn1nnc(CC=O)n1 | exchange of groups with methane | 32.0 | 28.5 |
| CCOC=CNCn1nnc(CC=O)n1 + Cl (hydrogen chloride) = CCOCC(Cl)NCn1nnc(CC=O)n1 | addition of hydrogen chloride to the C=C bond | -44.5 | 3.6 |
| CCOC=CNCn1nnc(CC=O)n1 + NO (hydroxylamine) = CCOC=CNCn1nnc(CC=NO)n1 + O (water) | oxime formation | -55.5 | -46.6 |
| CCOCC(=Cc1nc(N)co1)c1ccc(CCO)s1 + Br (hydrogen bromide) = CCOCC(Br)(Cc1nc(N)co1)c1ccc(CCO)s1 | addition of hydrogen bromide to the C=C bond | -44.6 | 3.3 |
| CCOCC(=Cc1nc(N)co1)c1ccc(CCO)s1 = CCOCC(=Cc1nc(N)co1)c1ccc(CC=O)s1 + [H][H] (hydrogen) | loss of hydrogen from the alcohol | 86.8 | 49.9 |
| CCOCC(=Cc1nc(N)co1)c1ccc(CCO)s1 + O[N+](=O)[O-] (nitric acid) = CCOCC(=Cc1nc(N)c([N+](=O)[O-])o1)c1ccc(CCO)s1 + O (water) | nitration of the aromatic ring with nitric acid | -131.5 | -122.5 |
| CCOCC(=Cc1nc(N)co1)c1ccc(CCO)s1 + Cl (hydrogen chloride) = CCOCC(Cl)(Cc1nc(N)co1)c1ccc(CCO)s1 | addition of hydrogen chloride to the C=C bond | -33.5 | 13.7 |
| CCOCC(=Cc1nc(N)co1)c1ccc(CCO)s1 + O (water) = CCOCC(O)(Cc1nc(N)co1)c1ccc(CCO)s1 | addition of water to the C=C bond | -39.3 | 11.3 |
| CCOCC(=Cc1nc(N)co1)c1ccc(CCO)s1 + C (methane) = CCOCC=Cc1nc(N)co1 + Cc1ccc(CCO)s1 | exchange of groups with methane | 27.3 | 10.9 |
| CCOCC(=Cc1nc(N)co1)c1ccc(CCO)s1 + Br (hydrogen bromide) = CCOCC(c1ccc(CCO)s1)C(Br)c1nc(N)co1 | addition of hydrogen bromide to the C=C bond | -58.1 | -5.9 |
| CCOCC(=Cc1nc(N)co1)c1ccc(CCO)s1 + BrBr (bromine) = CCOCC(Br)(c1ccc(CCO)s1)C(Br)c1nc(N)co1 | addition of bromine to the C=C bond | -76.2 | -22.0 |
| CCOCC(=O)NC1CC(OC)C(C)(NCc2cncnn2)C1 + C (methane) = CCOCC(=O)NC1CC(OC)C(C)(NC)C1 + Cc1cncnn1 | exchange of groups with methane | 25.8 | 8.3 |
| CCOCC(=O)NC1CC(OC)C(C)(NCc2cncnn2)C1 + O[N+](=O)[O-] (nitric acid) = CCOCC(=O)NC1CC(OC)C(C)(NCc2nncnc2[N+](=O)[O-])C1 + O (water) | nitration of the aromatic ring with nitric acid | -85.7 | -74.5 |
| CCOCC(=O)NC1CC(OC)C(C)(NCc2cncnn2)C1 + ClCl (chlorine) = CCOCC(=O)NC1CC(OC)C(C)(NCc2cnc(Cl)nn2)C1 + Cl (hydrogen chloride) | chlorination of the aromatic ring | -114.7 | -111.4 |
| CCOCC(=O)NC1CC(OC)C(C)(NCc2cncnn2)C1 + ClCl (chlorine) = CCOCC(=O)NC1CC(OC)C(C)(NCc2nncnc2Cl)C1 + Cl (hydrogen chloride) | chlorination of the aromatic ring | -107.3 | -106.8 |
| CCOCC(=O)NC1CC(OC)C(C)(NCc2cncnn2)C1 + C (methane) = CCOC + COC1CC(NC(C)=O)CC1(C)NCc1cncnn1 | exchange of groups with methane | 34.6 | 18.1 |
| CCOCC(=O)NC1CC(OC)C(C)(NCc2cncnn2)C1 + ClCl (chlorine) = CCOCC(=O)NC1CC(OC)C(CCl)(NCc2cncnn2)C1 + Cl (hydrogen chloride) | chlorination of a saturated carbon | -103.0 | -101.9 |
| CCOCC(=O)NC1CC(OC)C(C)(NCc2cncnn2)C1 + O[N+](=O)[O-] (nitric acid) = CCOCC(=O)NC1CC(OC)C(C)(NCc2cnc([N+](=O)[O-])nn2)C1 + O (water) | nitration of the aromatic ring with nitric acid | -83.9 | -77.9 |
| CCOCC(=O)NC1CC(OC)C(C)(NCc2cncnn2)C1 + ClCl (chlorine) = CCOCC(=O)NC1CC(C)(NCc2cncnn2)C(OC)C1Cl + Cl (hydrogen chloride) | chlorination of a saturated carbon | -108.1 | -105.0 |
| CCOCC(=O)NC1CC1S + [H][H] (hydrogen) = CCOCC(=O)NCCCS | opening of the three-membered ring with hydrogen | -151.3 | -121.4 |
| CCOCC(=O)NC1CC1S + [H][H] (hydrogen) = CCOCC(=O)NC(C)CS | opening of the three-membered ring with hydrogen | -161.5 | -131.8 |
| CCOCC(=O)NC1CC1S + O (water) = CCOCC(=O)O + NC1CC1S | hydrolysis of the C(=O)-N bond | 35.2 | 24.8 |
| CCOCC(=O)NC1CC1S + ClCl (chlorine) = CC(Cl)OCC(=O)NC1CC1S + Cl (hydrogen chloride) | chlorination of a saturated carbon | -138.3 | -136.5 |
| CCOCC(=O)NC1CC1S + ClCl (chlorine) = CCOCC(=O)NC1C(S)C1Cl + Cl (hydrogen chloride) | chlorination of a saturated carbon | -108.8 | -110.4 |
| CCOCC(=O)NC1CC1S + C (methane) = CCOCC (diethyl ether) + O=CNC1CC1S | exchange of groups with methane | 38.3 | 26.0 |
| CCOCC(=O)c1[nH]ncc1NC(=O)c1ccccc1 + C (methane) = CC (ethane) + COCC(=O)c1[nH]ncc1NC(=O)c1ccccc1 | exchange of groups with methane | 26.7 | 22.1 |
| CCOCC(=O)c1[nH]ncc1NC(=O)c1ccccc1 + ClCl (chlorine) = O=C(Nc1cn[nH]c1C(=O)COCCCl)c1ccccc1 + Cl (hydrogen chloride) | chlorination of a saturated carbon | -115.2 | -111.0 |
| CCOCC(=O)c1[nH]ncc1NC(=O)c1ccccc1 + ClCl (chlorine) = CC(Cl)OCC(=O)c1[nH]ncc1NC(=O)c1ccccc1 + Cl (hydrogen chloride) | chlorination of a saturated carbon | -137.8 | -133.7 |
| CCOCC(=O)c1[nH]ncc1NC(=O)c1ccccc1 + CO (methanol) = CCOCC(O)(OC)c1[nH]ncc1NC(=O)c1ccccc1 | addition of methanol to the carbonyl group | -18.9 | 37.7 |
| CCOCC(=O)c1[nH]ncc1NC(=O)c1ccccc1 + O[N+](=O)[O-] (nitric acid) = CCOCC(=O)c1[nH]ncc1NC(=O)c1ccc([N+](=O)[O-])cc1 + O (water) | nitration of the aromatic ring with nitric acid | -123.3 | -116.1 |
| CCOCC(=O)c1[nH]ncc1NC(=O)c1ccccc1 + C#N (hydrogen cyanide) = CCOCC(O)(C#N)c1[nH]ncc1NC(=O)c1ccccc1 | addition of hydrogen cyanide to the carbonyl group | -14.8 | 30.0 |
| CCOCC(=O)c1[nH]ncc1NC(=O)c1ccccc1 + ClCl (chlorine) = CCOCC(=O)c1[nH]ncc1NC(=O)c1ccc(Cl)cc1 + Cl (hydrogen chloride) | chlorination of the aromatic ring | -122.3 | -119.2 |
| CCOCC(=O)c1[nH]ncc1NC(=O)c1ccccc1 + O (water) = CCOCC(O)(O)c1[nH]ncc1NC(=O)c1ccccc1 | hydration of the carbonyl group | -3.2 | 43.6 |
| CCOCC(=O)c1ccc(F)c(NC(=O)c2nn[nH]n2)n1 + O (water) = CCOCC(O)(O)c1ccc(F)c(NC(=O)c2nn[nH]n2)n1 | hydration of the carbonyl group | -27.5 | 21.5 |
| CCOCC(=O)c1ccc(F)c(NC(=O)c2nn[nH]n2)n1 + CN (methylamine) = CCOCC(=NC)c1ccc(F)c(NC(=O)c2nn[nH]n2)n1 + O (water) | imine formation with methylamine | -12.1 | -8.0 |
| CCOCC(=O)c1ccc(F)c(NC(=O)c2nn[nH]n2)n1 + ClCl (chlorine) = CC(Cl)OCC(=O)c1ccc(F)c(NC(=O)c2nn[nH]n2)n1 + Cl (hydrogen chloride) | chlorination of a saturated carbon | -155.4 | -149.2 |
| CCOCC(=O)c1ccc(F)c(NC(=O)c2nn[nH]n2)n1 + ClCl (chlorine) = CCOCC(=O)c1nc(NC(=O)c2nn[nH]n2)c(F)cc1Cl + Cl (hydrogen chloride) | chlorination of the aromatic ring | -99.8 | -96.8 |
| CCOCC(=O)c1ccc(F)c(NC(=O)c2nn[nH]n2)n1 + ClCl (chlorine) = CCOCC(=O)c1cc(Cl)c(F)c(NC(=O)c2nn[nH]n2)n1 + Cl (hydrogen chloride) | chlorination of the aromatic ring | -113.9 | -111.4 |
| CCOCC(=O)c1ccc(F)c(NC(=O)c2nn[nH]n2)n1 + CO (methanol) = CCOCC(O)(OC)c1ccc(F)c(NC(=O)c2nn[nH]n2)n1 | addition of methanol to the carbonyl group | -45.3 | 11.7 |
| CCOCC(=O)c1ccc(F)c(NC(=O)c2nn[nH]n2)n1 + NO (hydroxylamine) = CCOCC(=NO)c1ccc(F)c(NC(=O)c2nn[nH]n2)n1 + O (water) | oxime formation | -45.9 | -38.5 |
| CCOCC(C)(C)c1cc(C(C)=O)ccc1F + O[N+](=O)[O-] (nitric acid) = CCOCC(C)(C)c1cc(C(C)=O)cc([N+](=O)[O-])c1F + O (water) | nitration of the aromatic ring with nitric acid | -94.4 | -88.2 |
| CCOCC(C)(C)c1cc(C(C)=O)ccc1F + ClCl (chlorine) = CCOCC(C)(CCl)c1cc(C(C)=O)ccc1F + Cl (hydrogen chloride) | chlorination of a saturated carbon | -120.2 | -117.3 |
| CCOCC(C)(C)c1cc(C(C)=O)ccc1F + ClCl (chlorine) = CC(=O)c1ccc(F)c(C(C)(C)COCCCl)c1 + Cl (hydrogen chloride) | chlorination of a saturated carbon | -112.5 | -105.5 |
| CCOCC(C)(C)c1cc(C(C)=O)ccc1F + O (water) = CCOCC(C)(C)c1cc(C(C)(O)O)ccc1F | hydration of the carbonyl group | -11.0 | 39.2 |
| CCOCC(C)(C)c1cc(C(C)=O)ccc1F + NO (hydroxylamine) = CCOCC(C)(C)c1cc(C(C)=NO)ccc1F + O (water) | oxime formation | -34.2 | -27.3 |
| CCOCC(C)(C)c1cc(C(C)=O)ccc1F + CO (methanol) = CCOCC(C)(C)c1cc(C(C)(O)OC)ccc1F | addition of methanol to the carbonyl group | -26.4 | 29.2 |
| CCOCC(C)(C)c1cc(C(C)=O)ccc1F + [H][H] (hydrogen) = CCOCC(C)(C)c1cc(C(C)O)ccc1F | hydrogenation of the C=O bond | -49.0 | -12.6 |
| CCOCC(C)(C)c1cc(C(C)=O)ccc1F + C#N (hydrogen cyanide) = CCOCC(C)(C)c1cc(C(C)(O)C#N)ccc1F | addition of hydrogen cyanide to the carbonyl group | -30.1 | 18.9 |
| CCOCC(C)(CC(C)C[Si](C)(C)C)c1cc(SC)cs1 + ClCl (chlorine) = CCOCC(C)(CC(C)C(Cl)[Si](C)(C)C)c1cc(SC)cs1 + Cl (hydrogen chloride) | chlorination of a saturated carbon | -118.3 | -118.4 |
| CCOCC(C)(CC(C)C[Si](C)(C)C)c1cc(SC)cs1 + ClCl (chlorine) = CCOCC(C)(CC(C)C[Si](C)(C)C)c1scc(SC)c1Cl + Cl (hydrogen chloride) | chlorination of the aromatic ring | -102.5 | -98.9 |
| CCOCC(C)(CC(C)C[Si](C)(C)C)c1cc(SC)cs1 + ClCl (chlorine) = CCOCC(C)(CC(C)C[Si](C)(C)C)c1cc(SCCl)cs1 + Cl (hydrogen chloride) | chlorination of a saturated carbon | -110.6 | -105.3 |
| CCOCC(C)(CC(C)C[Si](C)(C)C)c1cc(SC)cs1 + OO (hydrogen peroxide) = CCOCC(C)(CC(C)C[Si](C)(C)C)c1cc(S(C)=O)cs1 + O (water) | oxidation of the sulfur atom with hydrogen peroxide | -203.4 | -195.9 |
| CCOCC(C)(CC(C)C[Si](C)(C)C)c1cc(SC)cs1 + O[N+](=O)[O-] (nitric acid) = CCOCC(C)(CC(C)C[Si](C)(C)C)c1cc(SC)c([N+](=O)[O-])s1 + O (water) | nitration of the aromatic ring with nitric acid | -108.2 | -97.8 |
| CCOCC(C)(CC(C)C[Si](C)(C)C)c1cc(SC)cs1 + ClCl (chlorine) = CCOCC(C)(CC(C)C[Si](C)(C)C)c1cc(SC)c(Cl)s1 + Cl (hydrogen chloride) | chlorination of the aromatic ring | -103.2 | -103.0 |
| CCOCC(C)(CC(C)C[Si](C)(C)C)c1cc(SC)cs1 + O[N+](=O)[O-] (nitric acid) = CCOCC(C)(CC(C)C[Si](C)(C)C)c1scc(SC)c1[N+](=O)[O-] + O (water) | nitration of the aromatic ring with nitric acid | -91.9 | -82.6 |
| CCOCC(C)(CC(C)C[Si](C)(C)C)c1cc(SC)cs1 + C (methane) = CCOC + CSc1csc(C(C)(C)CC(C)C[Si](C)(C)C)c1 | exchange of groups with methane | 30.9 | 18.5 |
| CCOCC1CCCN1 + ClCl (chlorine) = ClCCOCC1CCCN1 + Cl (hydrogen chloride) | chlorination of a saturated carbon | -112.4 | -109.6 |
| CCOCC1CCCN1 + C (methane) = CC1CCCN1 + CCOC | exchange of groups with methane | 25.7 | 17.6 |
| CCOCC1CCCN1 + ClCl (chlorine) = CCOCC1CC(Cl)CN1 + Cl (hydrogen chloride) | chlorination of a saturated carbon | -130.3 | -125.6 |
| CCOCC1CCCN1 + C (methane) = CC (ethane) + COCC1CCCN1 | exchange of groups with methane | 24.5 | 21.2 |